**Bond dissociation enthalpies, computed (isolated molecules, 298.15 K, ±0.5 kcal/mol)**

**C=COC(C=C)CC(=O)O**

bond: radicals formed, bond dissociation enthalpy (kcal/mol)
- C-O: [CH]=C (vinyl radical) + C=CC([O])CC(=O)O, 101.4
- C-O: C=C[O] + C=C[CH]CC(=O)O, 51.3
- C-C: C=CO[CH]CC(=O)O + [CH]=C (vinyl radical), 98.0
- C-C: C=C[CH]OC=C + [CH2]C(=O)O, 69.6
- C-C: [CH2]C(C=C)OC=C + O=[C]O, 93.7
- C-O: C=COC(C=C)C[C]=O + [OH] (hydroxyl radical), 109.7
- C-H: [CH]=COC(C=C)CC(=O)O + [H] (hydrogen atom), 112.7
- C-H: C=[C]OC(C=C)CC(=O)O + [H] (hydrogen atom), 109.3
- C-H: C=CO[C](C=C)CC(=O)O + [H] (hydrogen atom), 85.4
- C-H: C=[C]C(CC(=O)O)OC=C + [H] (hydrogen atom), 108.9
- C-H: [CH]=CC(CC(=O)O)OC=C + [H] (hydrogen atom), 111.4
- C-H: C=COC([CH]C(=O)O)C=C + [H] (hydrogen atom), 95.8
- O-H: C=COC(C=C)CC([O])=O + [H] (hydrogen atom), 109.8

**C=COC(C=C)CC(C)=O**

- C-O: [CH]=C (vinyl radical) + C=CC([O])CC(C)=O, 100.7
- C-O: C=C[O] + C=C[CH]CC(C)=O, 51.7
- C-C: C=CO[CH]CC(C)=O + [CH]=C (vinyl radical), 97.5
- C-C: C=C[CH]OC=C + [CH2]C(C)=O, 67.8
- C-C: [CH2]C(C=C)OC=C + C[C]=O (acetyl radical), 84.6
- C-C: C=COC(C=C)C[C]=O + [CH3] (methyl radical), 84.9
- C-H: [CH]=COC(C=C)CC(C)=O + [H] (hydrogen atom), 112.8
- C-H: C=[C]OC(C=C)CC(C)=O + [H] (hydrogen atom), 109.2
- C-H: C=CO[C](C=C)CC(C)=O + [H] (hydrogen atom), 83.4
- C-H: C=[C]C(CC(C)=O)OC=C + [H] (hydrogen atom), 109.3
- C-H: [CH]=CC(CC(C)=O)OC=C + [H] (hydrogen atom), 111.7
- C-H: C=COC([CH]C(C)=O)C=C + [H] (hydrogen atom), 92.7
- C-H: [CH2]C(=O)CC(C=C)OC=C + [H] (hydrogen atom), 96.1

**C=COC(C=C)CCl**

- C-O: [CH]=C (vinyl radical) + C=CC([O])CCl, 101.9
- C-O: C=C[O] + C=C[CH]CCl, 51.2
- C-C: C=CO[CH]CCl + [CH]=C (vinyl radical), 95.6
- C-C: C=C[CH]OC=C + [CH2]Cl, 71.4
- C-Cl: [CH2]C(C=C)OC=C + [Cl] (chlorine atom), 84.8
- C-H: [CH]=COC(C=C)CCl + [H] (hydrogen atom), 113.1
- C-H: C=[C]OC(C=C)CCl + [H] (hydrogen atom), 109.2
- C-H: C=CO[C](C=C)CCl + [H] (hydrogen atom), 83.4
- C-H: C=[C]C(CCl)OC=C + [H] (hydrogen atom), 109.1
- C-H: [CH]=CC(CCl)OC=C + [H] (hydrogen atom), 111.9
- C-H: C=COC([CH]Cl)C=C + [H] (hydrogen atom), 98.7

**C=COC(C=C)CF**

- C-O: [CH]=C (vinyl radical) + C=CC([O])CF, 101.9
- C-O: C=C[O] + C=C[CH]CF, 51.1
- C-C: C=CO[CH]CF + [CH]=C (vinyl radical), 96.9
- C-C: C=C[CH]OC=C + [CH2]F, 74.6
- C-F: [CH2]C(C=C)OC=C + [F] (fluorine atom), 112.9
- C-H: [CH]=COC(C=C)CF + [H] (hydrogen atom), 114.0
- C-H: C=[C]OC(C=C)CF + [H] (hydrogen atom), 110.0
- C-H: C=CO[C](C=C)CF + [H] (hydrogen atom), 84.5
- C-H: C=[C]C(CF)OC=C + [H] (hydrogen atom), 109.1
- C-H: [CH]=CC(CF)OC=C + [H] (hydrogen atom), 111.8
- C-H: C=COC([CH]F)C=C + [H] (hydrogen atom), 100.7